## Calculated reaction enthalpies from bond strengths (isolated molecules, 298.15 K, bond dissociation enthalpies in kJ/mol, machine-learned potential, ±2 kJ/mol)

C#Cc1ccc(Br)c(OC)c1 + CCl (chloromethane) -> C (methane) + C#Cc1ccc(Br)c(OCCl)c1
Broken: H-C in C#Cc1ccc(Br)c(OC)c1 411.6, C-Cl in CCl (chloromethane) 349.7
Formed: H-C in C (methane) 438.0, C-Cl in C#Cc1ccc(Br)c(OCCl)c1 343.2
ΔH = 761.3 - 781.2 = -19.9 kJ/mol

C#Cc1ccc(CN)cc1N(C)C + Br (hydrogen bromide) -> C#CBr (bromoacetylene) + CN(C)c1cccc(CN)c1
Broken: C-C in C#Cc1ccc(CN)cc1N(C)C 576.6, Br-H in Br (hydrogen bromide) 364.7
Formed: C-Br in C#CBr (bromoacetylene) 398.6, C-H in CN(C)c1cccc(CN)c1 465.7
ΔH = 941.3 - 864.3 = 77.0 kJ/mol

C#Cc1ccc(NC(C)=O)cc1NC(C)=O + [H][H] (hydrogen) -> C (methane) + C#Cc1ccc(NC(C)=O)cc1NC=O
Broken: C-C in C#Cc1ccc(NC(C)=O)cc1NC(C)=O 371.4, H-H in [H][H] (hydrogen) 435.4
Formed: C-H in C (methane) 438.0, C-H in C#Cc1ccc(NC(C)=O)cc1NC=O 395.5
ΔH = 806.8 - 833.5 = -26.7 kJ/mol